# Bonds broken and formed (computed, gas phase, 298.15 K, bond dissociation enthalpies in kJ/mol, ±2 kJ/mol)

CC(=O)c1nc(C(C)C)c[nH]1 + Cl -> CC(=O)c1nc(Cl)c[nH]1 + CCC
Broken: C-C in CC(=O)c1nc(C(C)C)c[nH]1 450.7, Cl-H in Cl 431.1
Formed: C-Cl in CC(=O)c1nc(Cl)c[nH]1 417.4, C-H in CCC 411.8
ΔH = 881.8 - 829.2 = 52.6 kJ/mol